## Bond lengths and angles (computed, isolated molecules, atoms numbered as in the SMILES, hydrogens last)

### C1CC[C@@H]2C[C@@H]3SCOC[C@@H]3[C@@H]2NC1

| bond | length (Å) |
| --- | --- |
| C1-C2 | 1.527 |
| C2-C3 | 1.540 |
| C3-C4 | 1.524 |
| C4-C5 | 1.540 |
| C5-C6 | 1.526 |
| C6-S7 | 1.807 |
| S7-C8 | 1.809 |
| C8-O9 | 1.399 |
| O9-C10 | 1.420 |
| C10-C11 | 1.528 |
| C11-C12 | 1.539 |
| C12-N13 | 1.456 |
| N13-C14 | 1.461 |
| C14-C1 | 1.521 |
| C12-C4 | 1.570 |
| C11-C6 | 1.534 |

| angle | value (degrees) |
| --- | --- |
| C2-C1-C14 | 115.0 |
| C1-C2-C3 | 114.8 |
| C2-C3-C4 | 114.1 |
| C3-C4-C5 | 112.7 |
| C3-C4-C12 | 113.1 |
| C5-C4-C12 | 105.4 |
| C4-C5-C6 | 104.4 |
| C5-C6-S7 | 117.0 |
| C5-C6-C11 | 103.6 |
| S7-C6-C11 | 114.2 |
| C6-S7-C8 | 97.1 |
| S7-C8-O9 | 113.1 |
| C8-O9-C10 | 111.5 |
| O9-C10-C11 | 112.2 |

### C1CC[C@@H]2C[C@@H]3SCOC[C@H]3[C@@H]2NC1

| bond | length (Å) |
| --- | --- |
| C1-C2 | 1.527 |
| C2-C3 | 1.538 |
| C3-C4 | 1.523 |
| C4-C5 | 1.544 |
| C5-C6 | 1.518 |
| C6-S7 | 1.803 |
| S7-C8 | 1.818 |
| C8-O9 | 1.402 |
| O9-C10 | 1.422 |
| C10-C11 | 1.514 |
| C11-C12 | 1.527 |
| C12-N13 | 1.454 |
| N13-C14 | 1.460 |
| C14-C1 | 1.522 |
| C12-C4 | 1.572 |
| C11-C6 | 1.521 |

| angle | value (degrees) |
| --- | --- |
| C2-C1-C14 | 115.1 |
| C1-C2-C3 | 114.9 |
| C2-C3-C4 | 114.2 |
| C3-C4-C5 | 112.1 |
| C3-C4-C12 | 112.8 |
| C5-C4-C12 | 105.5 |
| C4-C5-C6 | 103.3 |
| C5-C6-S7 | 116.7 |
| C5-C6-C11 | 102.3 |
| S7-C6-C11 | 110.8 |
| C6-S7-C8 | 93.6 |
| S7-C8-O9 | 114.5 |
| C8-O9-C10 | 112.7 |
| O9-C10-C11 | 111.3 |

### C1CC[C@@H]2C[C@H]3SCOC[C@@H]3[C@@H]2NC1

| bond | length (Å) |
| --- | --- |
| C1-C2 | 1.524 |
| C2-C3 | 1.528 |
| C3-C4 | 1.524 |
| C4-C5 | 1.555 |
| C5-C6 | 1.522 |
| C6-S7 | 1.804 |
| S7-C8 | 1.815 |
| C8-O9 | 1.403 |
| O9-C10 | 1.422 |
| C10-C11 | 1.516 |
| C11-C12 | 1.534 |
| C12-N13 | 1.462 |
| N13-C14 | 1.464 |
| C14-C1 | 1.518 |
| C12-C4 | 1.559 |
| C11-C6 | 1.522 |

| angle | value (degrees) |
| --- | --- |
| C2-C1-C14 | 114.5 |
| C1-C2-C3 | 113.0 |
| C2-C3-C4 | 115.2 |
| C3-C4-C5 | 111.2 |
| C3-C4-C12 | 115.8 |
| C5-C4-C12 | 106.2 |
| C4-C5-C6 | 104.6 |
| C5-C6-S7 | 114.9 |
| C5-C6-C11 | 102.4 |
| S7-C6-C11 | 111.2 |
| C6-S7-C8 | 94.4 |
| S7-C8-O9 | 114.2 |
| C8-O9-C10 | 112.3 |
| O9-C10-C11 | 110.8 |

### CC(=O)c1cccc(OCO)c1

| bond | length (Å) |
| --- | --- |
| C1-C2 | 1.508 |
| C2=O3 | 1.214 |
| C2-C4 | 1.496 |
| C4:C5 | 1.391 |
| C5:C6 | 1.393 |
| C6:C7 | 1.384 |
| C7:C8 | 1.396 |
| C8-O9 | 1.368 |
| O9-C10 | 1.409 |
| C10-O11 | 1.393 |
| C8:C12 | 1.387 |
| C12:C4 | 1.399 |

| angle | value (degrees) |
| --- | --- |
| C1-C2-O3 | 120.9 |
| C1-C2-C4 | 118.5 |
| O3-C2-C4 | 120.6 |
| C2-C4-C5 | 121.9 |
| C2-C4-C12 | 117.6 |
| C5-C4-C12 | 120.5 |
| C4-C5-C6 | 119.5 |
| C5-C6-C7 | 120.3 |
| C6-C7-C8 | 119.9 |
| C7-C8-O9 | 115.3 |
| C7-C8-C12 | 120.4 |
| O9-C8-C12 | 124.4 |
| C8-O9-C10 | 117.5 |
| O9-C10-O11 | 113.1 |

### CO[C@@H]1CCC[C@H](N(C)C)C[C@@H](C(=O)O)O1

| bond | length (Å) |
| --- | --- |
| C1-O2 | 1.423 |
| O2-C3 | 1.394 |
| C3-C4 | 1.520 |
| C4-C5 | 1.528 |
| C5-C6 | 1.537 |
| C6-C7 | 1.543 |
| C7-N8 | 1.469 |
| N8-C9 | 1.452 |
| N8-C10 | 1.449 |
| C7-C11 | 1.527 |
| C11-C12 | 1.524 |
| C12-C13 | 1.516 |
| C13=O14 | 1.199 |
| C13-O15 | 1.351 |
| C12-O16 | 1.406 |
| O16-C3 | 1.413 |

| angle | value (degrees) |
| --- | --- |
| C1-O2-C3 | 112.8 |
| O2-C3-C4 | 107.0 |
| O2-C3-O16 | 112.1 |
| C4-C3-O16 | 114.2 |
| C3-C4-C5 | 115.4 |
| C4-C5-C6 | 117.6 |
| C5-C6-C7 | 116.7 |
| C6-C7-N8 | 114.1 |
| C6-C7-C11 | 114.4 |
| N8-C7-C11 | 108.2 |
| C7-N8-C9 | 114.5 |
| C7-N8-C10 | 112.2 |
| C9-N8-C10 | 110.1 |
| C7-C11-C12 | 112.1 |

### N#C[C@@H](C=O)/C=C/Oc1ccccc1

| bond | length (Å) |
| --- | --- |
| N1#C2 | 1.156 |
| C2-C3 | 1.463 |
| C3-C4 | 1.532 |
| C4=O5 | 1.200 |
| C3-C6 | 1.507 |
| C6=C7 | 1.332 |
| C7-O8 | 1.357 |
| O8-C9 | 1.379 |
| C9:C10 | 1.389 |
| C10:C11 | 1.393 |
| C11:C12 | 1.388 |
| C12:C13 | 1.393 |
| C13:C14 | 1.387 |
| C14:C9 | 1.389 |

| angle | value (degrees) |
| --- | --- |
| N1-C2-C3 | 177.5 |
| C2-C3-C4 | 109.1 |
| C2-C3-C6 | 112.4 |
| C4-C3-C6 | 107.4 |
| C3-C4-O5 | 122.6 |
| C3-C6-C7 | 123.6 |
| C6-C7-O8 | 120.4 |
| C7-O8-C9 | 117.5 |
| O8-C9-C10 | 122.7 |
| O8-C9-C14 | 116.1 |
| C10-C9-C14 | 121.1 |
| C9-C10-C11 | 118.9 |
| C10-C11-C12 | 120.6 |
| C11-C12-C13 | 119.6 |